# Bond lengths and angles (computed, isolated molecules, atoms numbered as in the SMILES, hydrogens last)

## 2-chloromethylthiophene, ClCc1cccs1

{"bond": "Cl1-C2", "length_angstrom": 1.800}
{"bond": "C2-C3", "length_angstrom": 1.482}
{"bond": "C3:C4", "length_angstrom": 1.368}
{"bond": "C4:C5", "length_angstrom": 1.420}
{"bond": "C5:C6", "length_angstrom": 1.366}
{"bond": "C6:S7", "length_angstrom": 1.710}
{"bond": "S7:C3", "length_angstrom": 1.719}

{"angle": "Cl1-C2-C3", "value_degrees": 112.2}
{"angle": "C2-C3-C4", "value_degrees": 127.2}
{"angle": "C2-C3-S7", "value_degrees": 121.8}
{"angle": "C4-C3-S7", "value_degrees": 111.1}
{"angle": "C3-C4-C5", "value_degrees": 112.8}
{"angle": "C4-C5-C6", "value_degrees": 112.2}
{"angle": "C5-C6-S7", "value_degrees": 111.8}
{"angle": "C6-S7-C3", "value_degrees": 92.1}

## O=C(/C=C\C(F)(F)F)OCOc1ccccc1

{"bond": "O1=C2", "length_angstrom": 1.202}
{"bond": "C2-C3", "length_angstrom": 1.485}
{"bond": "C3=C4", "length_angstrom": 1.333}
{"bond": "C4-C5", "length_angstrom": 1.504}
{"bond": "C5-F6", "length_angstrom": 1.340}
{"bond": "C5-F7", "length_angstrom": 1.336}
{"bond": "C5-F8", "length_angstrom": 1.334}
{"bond": "C2-O9", "length_angstrom": 1.344}
{"bond": "O9-C10", "length_angstrom": 1.429}
{"bond": "C10-O11", "length_angstrom": 1.385}
{"bond": "O11-C12", "length_angstrom": 1.376}
{"bond": "C12:C13", "length_angstrom": 1.390}
{"bond": "C13:C14", "length_angstrom": 1.394}
{"bond": "C14:C15", "length_angstrom": 1.387}
{"bond": "C15:C16", "length_angstrom": 1.393}
{"bond": "C16:C17", "length_angstrom": 1.386}
{"bond": "C17:C12", "length_angstrom": 1.392}

{"angle": "O1-C2-C3", "value_degrees": 122.3}
{"angle": "O1-C2-O9", "value_degrees": 125.0}
{"angle": "C3-C2-O9", "value_degrees": 112.7}
{"angle": "C2-C3-C4", "value_degrees": 128.8}
{"angle": "C3-C4-C5", "value_degrees": 127.9}
{"angle": "C4-C5-F6", "value_degrees": 108.9}
{"angle": "C4-C5-F7", "value_degrees": 112.9}
{"angle": "C4-C5-F8", "value_degrees": 113.1}
{"angle": "F6-C5-F7", "value_degrees": 106.8}
{"angle": "F6-C5-F8", "value_degrees": 107.0}
{"angle": "F7-C5-F8", "value_degrees": 107.8}
{"angle": "C2-O9-C10", "value_degrees": 116.0}
{"angle": "O9-C10-O11", "value_degrees": 111.6}
{"angle": "C10-O11-C12", "value_degrees": 117.6}

## C=CC[C@@H]1CCCC1=O

{"bond": "C1=C2", "length_angstrom": 1.332}
{"bond": "C2-C3", "length_angstrom": 1.495}
{"bond": "C3-C4", "length_angstrom": 1.523}
{"bond": "C4-C5", "length_angstrom": 1.528}
{"bond": "C5-C6", "length_angstrom": 1.534}
{"bond": "C6-C7", "length_angstrom": 1.528}
{"bond": "C7-C8", "length_angstrom": 1.521}
{"bond": "C8=O9", "length_angstrom": 1.206}
{"bond": "C8-C4", "length_angstrom": 1.526}

{"angle": "C1-C2-C3", "value_degrees": 124.6}
{"angle": "C2-C3-C4", "value_degrees": 112.2}
{"angle": "C3-C4-C5", "value_degrees": 116.7}
{"angle": "C3-C4-C8", "value_degrees": 112.5}
{"angle": "C5-C4-C8", "value_degrees": 103.6}
{"angle": "C4-C5-C6", "value_degrees": 103.8}
{"angle": "C5-C6-C7", "value_degrees": 103.6}
{"angle": "C6-C7-C8", "value_degrees": 104.4}
{"angle": "C7-C8-O9", "value_degrees": 125.9}
{"angle": "C7-C8-C4", "value_degrees": 108.9}
{"angle": "O9-C8-C4", "value_degrees": 125.2}

## FCC1C=CC=CC=C1

{"bond": "F1-C2", "length_angstrom": 1.391}
{"bond": "C2-C3", "length_angstrom": 1.509}
{"bond": "C3-C4", "length_angstrom": 1.501}
{"bond": "C4=C5", "length_angstrom": 1.345}
{"bond": "C5-C6", "length_angstrom": 1.446}
{"bond": "C6=C7", "length_angstrom": 1.359}
{"bond": "C7-C8", "length_angstrom": 1.446}
{"bond": "C8=C9", "length_angstrom": 1.345}
{"bond": "C9-C3", "length_angstrom": 1.501}

{"angle": "F1-C2-C3", "value_degrees": 110.0}
{"angle": "C2-C3-C4", "value_degrees": 112.7}
{"angle": "C2-C3-C9", "value_degrees": 112.7}
{"angle": "C4-C3-C9", "value_degrees": 107.4}
{"angle": "C3-C4-C5", "value_degrees": 120.8}
{"angle": "C4-C5-C6", "value_degrees": 124.6}
{"angle": "C5-C6-C7", "value_degrees": 125.6}
{"angle": "C6-C7-C8", "value_degrees": 125.6}
{"angle": "C7-C8-C9", "value_degrees": 124.6}
{"angle": "C8-C9-C3", "value_degrees": 120.8}